Bonds broken and formed (computed, isolated molecules, 298.15 K, bond dissociation enthalpies in kJ/mol, ±3 kJ/mol):

CCOC(=O)c1cccc(Cc2ccccc2)c1 + hydrogen sulfide, S -> CCS + O=C(O)c1cccc(Cc2ccccc2)c1; broken C-O in CCOC(=O)c1cccc(Cc2ccccc2)c1 373.9, S-H in hydrogen sulfide, S 380.5; formed C-S in CCS 310.7, O-H in O=C(O)c1cccc(Cc2ccccc2)c1 457.5; ΔH 754.4 - 768.2 = -13.8 kJ/mol

CSCCOS(C)(=O)=O + bromine, BrBr -> CSCBr + CS(=O)(=O)OCBr; broken C-C in CSCCOS(C)(=O)=O 349.2, Br-Br in bromine, BrBr 192.5; formed C-Br in CSCBr 262.0, C-Br in CS(=O)(=O)OCBr 275.7; ΔH 541.7 - 537.7 = 4.0 kJ/mol